**Calculated geometry (isolated molecules, Å, at the energy minimum)**

**C=CCCC(=O)NC[N+](=O)[O-], C6H10N2O3**

21
C=CCCC(=O)NC[N+](=O)[O-]
H -0.6330 -1.3843 -1.3315
H -1.5686 -2.1802 -0.0643
C 2.7744 -1.4362 -0.5707
H 3.5798 -0.7412 -0.7578
O -0.5568 3.9584 0.9422
H 2.8866 -2.4436 -0.9512
H -2.2637 2.1236 0.8577
N -0.3802 2.8832 0.3999
O -1.3402 -0.0012 1.5465
C 0.5337 -1.9795 0.3958
H -1.0408 0.7748 -1.4658
C 1.6902 -1.0719 0.1122
C -1.1817 -0.1580 0.3543
C -0.7592 -1.4738 -0.2521
O 0.6936 2.3628 0.1634
H 0.7496 -2.9823 0.0274
H 1.6117 -0.0538 0.4797
H -2.0955 2.8157 -0.7829
N -1.4094 0.8701 -0.5367
C -1.6542 2.1627 -0.0377
H 0.3639 -2.0452 1.4715

Rotational constants (GHz): 1.746, 0.684, 0.554

**C=CCCNC(=O)CCC#N, C8H12N2O**

23
C=CCCNC(=O)CCC#N
C -0.0334 -1.6718 -1.5089
C 0.4218 2.4557 0.8741
H 2.9196 0.9225 2.7665
H 1.1013 2.6652 0.0468
C -1.0628 -2.7635 -1.7958
H -1.8152 -2.3714 -2.4779
C -1.7261 -3.1998 -0.5663
C 2.4310 1.3909 1.9246
C 1.1733 1.8258 2.0052
H -0.5900 -3.6286 -2.2568
H -1.4272 1.3809 1.1876
C -0.7299 -0.3764 -1.1287
H 0.6270 1.6919 2.9336
O -1.7024 0.0182 -1.7503
H 0.5700 -0.1261 0.4231
N -0.1766 0.2997 -0.0989
H -0.0132 3.4029 1.1978
H -1.2474 2.0165 -0.4431
H 3.0073 1.5110 1.0160
N -2.2174 -3.5293 0.4268
C -0.7096 1.5572 0.3824
H 0.5338 -1.4770 -2.4192
H 0.6662 -1.9947 -0.7386

Rotational constants (GHz): 1.855, 0.506, 0.467

**C=CCCNC(=O)CCCl, C7H12ClNO**

22
C=CCCNC(=O)CCCl
C -1.5735 -0.1928 -0.1861
C 1.2828 2.0671 0.4824
N -0.3491 0.2974 0.1146
H 0.2471 1.6515 -1.3703
Cl -0.8778 -2.5843 -2.1760
C -2.2387 -2.4373 -1.0223
H 0.3801 -0.3494 0.3638
H -2.5340 -3.4477 -0.7604
C -1.8174 -1.6410 0.1930
H 3.8175 -0.2883 0.9283
H -0.7896 2.2986 -0.1091
H 2.8277 1.1254 -0.7792
C 2.4444 1.1554 0.2358
H 2.6332 0.3753 2.1832
H 1.5348 3.0826 0.1719
H -3.0431 -1.9320 -1.5471
H -0.9458 -2.0959 0.6625
H -2.6398 -1.6496 0.9105
C 2.9919 0.3679 1.1616
C 0.0468 1.6291 -0.2955
O -2.4489 0.4755 -0.7100
H 1.0515 2.0923 1.5483

Rotational constants (GHz): 1.638, 0.559, 0.475

**C=CCCNC(=O)CN(C)C, C8H16N2O**

27
C=CCCNC(=O)CN(C)C
H -0.9367 -0.1887 3.1219
H 2.0373 3.3128 -0.4473
H -0.3975 0.0806 -1.4332
H 2.2044 2.6063 -2.0684
H -0.6911 1.6672 -2.1599
N 0.8539 1.6172 -0.7522
C 1.2334 -0.3488 0.7211
C 0.0806 0.9828 -1.8115
H 2.5740 1.2392 0.3572
H -0.2612 0.9475 1.0365
H -2.7422 -1.4621 -0.9769
H -2.3155 -2.0637 2.3844
C -1.8284 -1.4543 1.6178
H -2.5512 -0.6998 1.2990
H -1.6691 -2.8438 -1.5746
N 0.1135 0.0662 1.3524
C 1.8340 0.6838 -0.2215
O 1.7733 -1.4262 0.9119
H 0.7396 3.5041 -1.6312
C -0.6176 -0.7819 2.2652
H -0.6739 -3.0510 0.6305
C -1.9781 -2.1995 -0.7643
H 2.3716 0.1363 -1.0061
C 1.4975 2.8199 -1.2537
H 0.0823 -1.5380 2.6167
H 0.7149 0.7061 -2.6663
C -1.4480 -2.3123 0.4527

Rotational constants (GHz): 1.578, 0.679, 0.589

**C=CCCNC(=O)COC(F)(F)F, C7H10F3NO2**

23
C=CCCNC(=O)COC(F)(F)F
C 1.6781 0.7005 -1.0338
H 0.5298 1.6384 2.4234
O -0.3554 0.1323 -2.9151
H 3.0222 0.1439 1.4579
H 2.4570 -0.0504 -1.1872
H 0.1977 -0.2457 0.1647
C 1.3631 0.9475 2.4407
H 2.9980 2.1051 -0.1200
F -2.8457 -3.0040 0.0744
C 2.1980 0.8484 1.4065
C -1.7825 -0.8451 -1.3190
C 2.0553 1.6146 0.1283
H 1.4975 0.3517 3.3318
H -2.6172 -0.2141 -1.6151
C -0.4954 -0.1662 -1.7421
C -2.8232 -1.7633 0.5693
F -4.0028 -1.2103 0.2758
H 1.5730 1.2611 -1.9594
H 1.2948 2.3883 0.2405
O -1.7929 -1.0454 0.1024
H -1.8469 -1.8020 -1.8333
N 0.4085 0.0548 -0.7727
F -2.7109 -1.8401 1.8820

Rotational constants (GHz): 1.075, 0.426, 0.328

**C=CCCNC(=O)COc1ccccc1, C12H15NO2**

30
C=CCCNC(=O)COc1ccccc1
H 1.8350 -0.9342 -2.7160
C 0.9182 -1.2287 -2.2249
C 0.6523 -2.5706 -1.9958
H 1.9848 0.8372 0.8113
C -1.9063 1.6330 -1.0478
H -2.8514 2.1267 -0.8323
C 1.1404 -0.2375 2.4481
H 2.4913 1.4145 2.4005
H -1.6678 1.7813 -2.1003
C -0.8181 2.3040 -0.2191
H -0.7572 -3.9736 -1.1788
H 1.3570 -3.3271 -2.3077
H -0.9782 0.8064 1.1242
C 0.5593 2.1073 1.7945
H 0.9448 3.0338 1.3761
H 0.1991 2.3116 2.8044
H -2.3657 -2.2233 -0.4683
H 0.9318 -0.2043 3.5133
O -2.1088 0.2656 -0.7430
C -1.4403 -1.9621 -0.9614
C 0.0186 -0.2396 -1.8265
N -0.5510 1.7034 0.9582
C -0.5354 -2.9316 -1.3615
O -0.2880 3.3266 -0.6207
C 1.6436 1.0298 1.8296
H 0.2578 0.7979 -2.0075
H 1.0880 -1.4305 0.7076
H 0.5110 -2.2403 2.2660
C 0.8981 -1.3605 1.7717
C -1.1628 -0.6153 -1.1939

Rotational constants (GHz): 0.784, 0.512, 0.384